**Calculated conformers (isolated molecules, atoms numbered as in the SMILES, hydrogens last, from a machine-learned potential, ±0.004 eV)**

NS(=O)(=O)[C@H]1COS[C@@]1(O)Sc1nccc(OCO)n1

{"conformer": "1", "shape": "H21-N1-S2-O3 5°; N1-S2-C5-C6 55°; S8-C9-O10-H26 168°; S8-C9-S11-C12 -173°; C9-S11-C12-N13 15°; hydrogen bond O10-H···N13 1.84 Å; hydrogen bond O19-H···N20 2.24 Å", "delta_e_ev": 0.000}
{"conformer": "2", "shape": "H21-N1-S2-O3 -1°; N1-S2-C5-C6 170°; S8-C9-O10-H26 49°; S8-C9-S11-C12 -53°; C9-S11-C12-N13 -1°; hydrogen bond O10-H···N13 2.19 Å; hydrogen bond O19-H···N20 2.21 Å", "delta_e_ev": 0.007}
{"conformer": "3", "shape": "H21-N1-S2-O3 -129°; N1-S2-C5-C6 170°; S8-C9-O10-H26 50°; S8-C9-S11-C12 -53°; C9-S11-C12-N13 -2°; hydrogen bond O10-H···N13 2.18 Å; hydrogen bond O19-H···N20 2.22 Å", "delta_e_ev": 0.011}
{"conformer": "4", "shape": "H21-N1-S2-O3 -2°; N1-S2-C5-C6 55°; S8-C9-O10-H26 50°; S8-C9-S11-C12 -168°; C9-S11-C12-N13 157°; hydrogen bond O19-H···O3 1.96 Å", "delta_e_ev": 0.109}
{"conformer": "5", "shape": "H21-N1-S2-O3 120°; N1-S2-C5-C6 170°; S8-C9-O10-H26 46°; S8-C9-S11-C12 -177°; C9-S11-C12-N13 -152°; hydrogen bond O19-H···O10 2.04 Å; hydrogen bond O19-H···N20 2.25 Å", "delta_e_ev": 0.176}

C=CCOC(=O)OC[C@H]1CO1

{"conformer": "1", "shape": "C1-C2-C3-O4 -116°; C2-C3-O4-C5 84°; C3-O4-C5-O6 5°; O4-C5-O7-C8 179°; C5-O7-C8-C9 -84°", "delta_e_ev": 0.000}
{"conformer": "2", "shape": "C1-C2-C3-O4 -126°; C2-C3-O4-C5 -179°; C3-O4-C5-O6 -2°; O4-C5-O7-C8 178°; C5-O7-C8-C9 -86°", "delta_e_ev": 0.008}